Effects of one substituent, computed (gas phase, 298.15 K, from a machine-learned potential, ±1.9 kJ/mol):

**Bond dissociation enthalpy**

substituent,molecule,product,bond dissociation enthalpy (kJ/mol)
tert-butyl,CC(=O)Oc1ccc2cccc(C(C)(C)C)c2c1,CC(=O)Oc1ccc2cc[c]c(C(C)(C)C)c2c1 + [H],460.3
hydroxy,CC(=O)Oc1ccc2cccc(O)c2c1,CC(=O)Oc1ccc2cc[c]c(O)c2c1 + [H],475.5
aminomethyl,CC(=O)Oc1ccc2cccc(CN)c2c1,CC(=O)Oc1ccc2cc[c]c(CN)c2c1 + [H],470.9
chloro,CC(=O)Oc1ccc2cccc(Cl)c2c1,CC(=O)Oc1ccc2cc[c]c(Cl)c2c1 + [H],478.9
dimethylamino,CC(=O)Oc1ccc2cccc(N(C)C)c2c1,CC(=O)Oc1ccc2cc[c]c(N(C)C)c2c1 + [H],470.1
methylsulfonyl,CC(=O)Oc1ccc2cccc(S(C)(=O)=O)c2c1,CC(=O)Oc1ccc2cc[c]c(S(C)(=O)=O)c2c1 + [H],481.0
acetamido,CC(=O)Nc1cccc2ccc(OC(C)=O)cc12,CC(=O)Nc1[c]ccc2ccc(OC(C)=O)cc12 + [H],473.7
cyclopropyl,CC(=O)Oc1ccc2cccc(C3CC3)c2c1,CC(=O)Oc1ccc2cc[c]c(C3CC3)c2c1 + [H],471.3

substituent,molecule,product,bond dissociation enthalpy (kJ/mol)
carboxy,CSCC(C)C(=O)O,[CH2]C(CSC)C(=O)O + [H],428.2
vinyl,C=CC(C)CSC,[CH2]C(C=C)CSC + [H],426.1
chloro,CSCC(C)Cl,[CH2]C(Cl)CSC + [H],426.1
carbamoyl,CSCC(C)C(N)=O,[CH2]C(CSC)C(N)=O + [H],426.9
aminomethyl,CSCC(C)CN,[CH2]C(CN)CSC + [H],425.7
mercapto,CSCC(C)S,[CH2]C(S)CSC + [H],424.4
phenyl,CSCC(C)c1ccccc1,[CH2]C(CSC)c1ccccc1 + [H],424.5
hydroxymethyl,CSCC(C)CO,[CH2]C(CO)CSC + [H],425.9

**Deprotonation enthalpy**

substituent,molecule,product,deprotonation enthalpy (kJ/mol)
hydroxy,CC(=O)CC(N)O,CC(=O)[CH-]C(N)O,1485.4
H,CC(=O)CCN,CC(=O)[CH-]CN,1520.3
hydroxymethyl,CC(=O)CC(N)CO,CC(=O)[CH-]C(N)CO,1481.6
4-methylphenyl,CC(=O)CC(N)c1ccc(C)cc1,CC(=O)[CH-]C(N)c1ccc(C)cc1,1508.2
tert-butyl,CC(=O)CC(N)C(C)(C)C,CC(=O)[CH-]C(N)C(C)(C)C,1504.4
ethynyl,C#CC(N)CC(C)=O,C#CC(N)[CH-]C(C)=O,1498.0
fluoromethyl,CC(=O)CC(N)CF,CC(=O)[CH-]C(N)CF,1504.2
4-pyridyl,CC(=O)CC(N)c1ccncc1,CC(=O)[CH-]C(N)c1ccncc1,1487.1